Computed forces (±0.009 eV/Å), one bond to hydrogen stretched or pressed. Atoms in the order of the SMILES, hydrogens last

molecule,bond,relaxed length (Å),length (Å),"force on H, away from its neighbour (eV/Å)",energy above the relaxed shape (eV)
CC(=O)O[C@H]1C=C[C@@H](CN)C=C1,C1–H13,1.088,0.957,6.452,0.370
CC(C)(C)[C@@H]1C[C@@H]1CF,C3–H14,1.091,1.199,-2.613,0.158
COP(=O)(OC)c1ccc(C2CC2)cc1,C1–H16,1.085,1.410,-4.610,1.017
OC[C@H]1CC[C@H](Cl)CC1,C4–H15,1.095,0.965,6.117,0.350